Calculated conformers (isolated molecules, atoms numbered as in the SMILES, hydrogens last, ±0.4 kJ/mol)

**CNC(=O)Cc1ccc(N)cc1**

conformer: shape | energy above the lowest (kJ/mol)
1: C1-N2-C3-O4 -2°; N2-C3-C5-C6 -4°; C3-C5-C6-C7 -92°; C8-C9-N10-H21 -155° | 0.0
2: C1-N2-C3-O4 0°; N2-C3-C5-C6 0°; C3-C5-C6-C7 -92°; C8-C9-N10-H21 -27° | 0.1
3: C1-N2-C3-O4 1°; N2-C3-C5-C6 5°; C3-C5-C6-C7 -88°; C8-C9-N10-H21 27° | 0.4
4: C1-N2-C3-O4 2°; N2-C3-C5-C6 4°; C3-C5-C6-C7 -90°; C8-C9-N10-H21 26° | 0.6
5: C1-N2-C3-O4 -7°; N2-C3-C5-C6 -90°; C3-C5-C6-C7 119°; C8-C9-N10-H21 -156° | 6.4

**O=N[C@@H](CCF)CC(=O)O**

1: O1-N2-C3-C4 95°; N2-C3-C4-C5 -77°; C3-C4-C5-F6 -66°; N2-C3-C7-C8 66°; C3-C7-C8-O9 5° | 0.0
2: O1-N2-C3-C4 92°; N2-C3-C4-C5 177°; C3-C4-C5-F6 -71°; N2-C3-C7-C8 158°; C3-C7-C8-O9 -16° | 0.1
3: O1-N2-C3-C4 83°; N2-C3-C4-C5 -171°; C3-C4-C5-F6 -70°; N2-C3-C7-C8 65°; C3-C7-C8-O9 10° | 1.1
4: O1-N2-C3-C4 -8°; N2-C3-C4-C5 -70°; C3-C4-C5-F6 -60°; N2-C3-C7-C8 161°; C3-C7-C8-O9 -13° | 1.2
5: O1-N2-C3-C4 111°; N2-C3-C4-C5 -75°; C3-C4-C5-F6 -64°; N2-C3-C7-C8 177°; C3-C7-C8-O9 98° | 3.3